Conformers (calculated, gas phase, atoms numbered as in the SMILES, hydrogens last, ±0.004 eV):

C=C(CN)C[Si@@](C)(CSCOCC)[C@H]1CC[C@@H](N[C@@H](C)Br)S1:

conformer: shape | ΔE (eV)
- 1: C1-C2-C3-N4 113°; C2-C3-N4-H27 63°; C1-C2-C5-Si6 84°; C2-C5-Si6-C7 178°; C5-Si6-C8-S9 -59° | 0.000
- 2: C1-C2-C3-N4 129°; C2-C3-N4-H27 174°; C1-C2-C5-Si6 122°; C2-C5-Si6-C7 69°; C5-Si6-C8-S9 -178° | 0.001
- 3: C1-C2-C3-N4 4°; C2-C3-N4-H27 -176°; C1-C2-C5-Si6 96°; C2-C5-Si6-C7 -45°; C5-Si6-C8-S9 35° | 0.031
- 4: C1-C2-C3-N4 2°; C2-C3-N4-H27 59°; C1-C2-C5-Si6 -81°; C2-C5-Si6-C7 61°; C5-Si6-C8-S9 -39° | 0.102
- 5: C1-C2-C3-N4 15°; C2-C3-N4-H27 68°; C1-C2-C5-Si6 -99°; C2-C5-Si6-C7 -148°; C5-Si6-C8-S9 -90° | 0.135

C=C(CN)C[Si@@](C)(CSCOCC)[C@H]1CC[C@@H](N[C@H](C)Br)S1:

- 1: C1-C2-C3-N4 119°; C2-C3-N4-H27 -74°; C1-C2-C5-Si6 89°; C2-C5-Si6-C7 -49°; C5-Si6-C8-S9 33°; hydrogen bond N18-H···O11 1.96 Å | 0.000
- 2: C1-C2-C3-N4 -121°; C2-C3-N4-H27 -175°; C1-C2-C5-Si6 -98°; C2-C5-Si6-C7 7°; C5-Si6-C8-S9 -159°; hydrogen bond N18-H···N4 2.05 Å | 0.045
- 3: C1-C2-C3-N4 -119°; C2-C3-N4-H27 -167°; C1-C2-C5-Si6 94°; C2-C5-Si6-C7 -22°; C5-Si6-C8-S9 175° | 0.083
- 4: C1-C2-C3-N4 -8°; C2-C3-N4-H27 -65°; C1-C2-C5-Si6 -112°; C2-C5-Si6-C7 172°; C5-Si6-C8-S9 -149° | 0.153